Torsional energies (calculated, gas phase, the rest relaxed at each angle, atoms numbered as in the SMILES, hydrogens last, from a machine-learned potential, ±0.004 eV)

Nc1ccc([C@@H]2CSCS2)cc1

C4-C5-C6-C7 angle (degrees),relative energy (eV)
-165,0.048
-150,0.039
-135,0.014
-120,0.000
-105,0.006
-90,0.016
-75,0.058
-60,0.088
-45,0.088
-30,0.082
-15,0.066
0,0.056
15,0.062
30,0.046
45,0.020
60,0.003
75,0.013
90,0.037
105,0.064
120,0.088
135,0.087
150,0.082
165,0.065
180,0.053

CC(C)[C@@H]1COC1=O

C1-C2-C4-C5 angle (degrees),relative energy (eV)
-165,0.099
-150,0.176
-135,0.204
-120,0.167
-105,0.102
-90,0.050
-75,0.025
-60,0.042
-45,0.109
-30,0.194
-15,0.240
0,0.221
15,0.154
30,0.079
45,0.029
60,0.028
75,0.078
90,0.147
105,0.191
120,0.177
135,0.112
150,0.037
165,0.000
180,0.026

COC[C@@H]1CCN=N1

C1-O2-C3-C4 angle (degrees),relative energy (eV)
-165,0.016
-150,0.053
-135,0.092
-120,0.108
-105,0.095
-90,0.069
-75,0.056
-60,0.068
-45,0.120
-30,0.200
-15,0.277
0,0.316
15,0.293
30,0.234
45,0.166
60,0.118
75,0.098
90,0.102
105,0.116
120,0.116
135,0.092
150,0.051
165,0.014
180,0.000

C#CCN=C

C2-C3-N4-C5 angle (degrees),relative energy (eV)
-165,0.150
-150,0.117
-135,0.089
-120,0.078
-105,0.086
-90,0.108
-75,0.129
-60,0.128
-45,0.097
-30,0.051
-15,0.014
0,0.000
15,0.014
30,0.051
45,0.097
60,0.128
75,0.129
90,0.108
105,0.086
120,0.078
135,0.089
150,0.117
165,0.150
180,0.167

C/C(=C/C(F)(F)F)C1CCC1

C2-C3-C4-F5 angle (degrees),relative energy (eV)
-165,0.004
-150,0.027
-135,0.048
-120,0.060
-105,0.046
-90,0.025
-75,0.003
-60,0.000
-45,0.004
-30,0.028
-15,0.048
0,0.062
15,0.048
30,0.028
45,0.004
60,0.000
75,0.003
90,0.025
105,0.046
120,0.060
135,0.048
150,0.027
165,0.004
180,0.000